**Conformers (calculated, gas phase, atoms numbered as in the SMILES, hydrogens last, machine-learned potential, ±0.1 kcal/mol)**

COCCSC(=O)Cc1ccc(C#N)cc1:

conformer	shape	ΔE (kcal/mol)
1	C1-O2-C3-C4 175°; O2-C3-C4-S5 -67°; C3-C4-S5-C6 -82°; C4-S5-C6-O7 -3°; S5-C6-C8-C9 -98°	0.00
2	C1-O2-C3-C4 -178°; O2-C3-C4-S5 -178°; C3-C4-S5-C6 -81°; C4-S5-C6-O7 -3°; S5-C6-C8-C9 -99°	0.31
3	C1-O2-C3-C4 -175°; O2-C3-C4-S5 66°; C3-C4-S5-C6 85°; C4-S5-C6-O7 -2°; S5-C6-C8-C9 -111°	0.33
4	C1-O2-C3-C4 179°; O2-C3-C4-S5 178°; C3-C4-S5-C6 84°; C4-S5-C6-O7 -2°; S5-C6-C8-C9 -96°	0.56
5	C1-O2-C3-C4 -83°; O2-C3-C4-S5 179°; C3-C4-S5-C6 -81°; C4-S5-C6-O7 -4°; S5-C6-C8-C9 -100°	0.85

COCCSC(=O)Cc1ccc(C(F)(F)F)cc1:

conformer	shape	ΔE (kcal/mol)
1	C1-O2-C3-C4 174°; O2-C3-C4-S5 -66°; C3-C4-S5-C6 -85°; C4-S5-C6-O7 -4°; S5-C6-C8-C9 -102°	0.00
2	C1-O2-C3-C4 -176°; O2-C3-C4-S5 -179°; C3-C4-S5-C6 -80°; C4-S5-C6-O7 -4°; S5-C6-C8-C9 -98°	0.20
3	C1-O2-C3-C4 175°; O2-C3-C4-S5 -67°; C3-C4-S5-C6 -87°; C4-S5-C6-O7 2°; S5-C6-C8-C9 102°	0.25
4	C1-O2-C3-C4 -83°; O2-C3-C4-S5 177°; C3-C4-S5-C6 -81°; C4-S5-C6-O7 -4°; S5-C6-C8-C9 -100°	0.73
5	C1-O2-C3-C4 -80°; O2-C3-C4-S5 178°; C3-C4-S5-C6 -80°; C4-S5-C6-O7 -4°; S5-C6-C8-C9 -94°	0.76

COCCSC(=O)Cc1ccc(Cl)cc1:

conformer	shape	ΔE (kcal/mol)
1	C1-O2-C3-C4 173°; O2-C3-C4-S5 -67°; C3-C4-S5-C6 -82°; C4-S5-C6-O7 -4°; S5-C6-C8-C9 -100°	0.00
2	C1-O2-C3-C4 -177°; O2-C3-C4-S5 -179°; C3-C4-S5-C6 -80°; C4-S5-C6-O7 -4°; S5-C6-C8-C9 -97°	0.22
3	C1-O2-C3-C4 -178°; O2-C3-C4-S5 -178°; C3-C4-S5-C6 -83°; C4-S5-C6-O7 2°; S5-C6-C8-C9 97°	0.46
4	C1-O2-C3-C4 -81°; O2-C3-C4-S5 178°; C3-C4-S5-C6 -80°; C4-S5-C6-O7 -5°; S5-C6-C8-C9 -95°	0.70